# Tautomeric equilibria, calculated (isolated molecules, 298.15 K, machine-learned potential, ±1.4 kJ/mol)

| tautomer A | tautomer B | ΔH (A to B) (kJ/mol) | ΔG (A to B) (kJ/mol) | B at equilibrium (%) |
| --- | --- | --- | --- | --- |
| CC=CC(=O)CC | C=CCC(=O)CC | 18 | 17 | <1 |
| CC=CC(=O)CC | CC=CC(O)=CC | 39 | 38 | <1 |
| CC=CC(=O)CC | C=CC=C(O)CC | 44 | 45 | <1 |
| CC=CC(=O)CC | C=CCC(O)=CC | 59 | 60 | <1 |
| CN(C)c1cccc(NC[N+](=O)[O-])c1 | CN(C)c1cccc(NC=[N+]([O-])O)c1 | 58 | 55 | <1 |